Calculated positions (Å) and forces (eV/Å, ±0.009), one bond to hydrogen stretched or pressed. Atoms in the order of the SMILES, hydrogens last

molecule	bond	relaxed length (Å)	length (Å)	force on H, away from its neighbour (eV/Å)	energy above the relaxed shape (eV)
C[S@](=O)/C(=C/C(C)(C)C)C1CC1	C12–H30	1.080	0.993	3.936	0.157

## C[S@](=O)/C(=C/C(C)(C)C)C1CC1

C1: at (0.095, 0.734, 3.373); force (-0.018, -0.006, 0.014)
S2: at (-1.328, 0.710, 2.269); force (0.017, 0.015, -0.028)
O3: at (-2.082, -0.523, 2.591); force (-0.009, -0.003, 0.013)
C4: at (-0.380, 0.415, 0.762); force (-0.001, 0.022, 0.015)
C5: at (-0.606, -0.766, 0.183); force (0.008, 0.010, -0.001)
C6: at (-0.027, -1.374, -1.074); force (-0.007, -0.001, -0.010)
C7: at (1.367, -0.860, -1.426); force (-0.007, 0.012, -0.029)
C8: at (0.053, -2.887, -0.852); force (-0.006, 0.014, -0.012)
C9: at (-0.990, -1.095, -2.234); force (0.047, -0.009, 0.002)
C10: at (0.510, 1.537, 0.360); force (0.048, -0.017, -0.025)
C11: at (0.197, 2.381, -0.846); force (0.049, -0.016, -0.026)
C12: at (0.051, 2.968, 0.525); force (3.545, -0.549, -1.235)
H13: at (0.573, -0.242, 3.318); force (0.006, -0.007, -0.002)
H14: at (0.777, 1.528, 3.075); force (0.003, 0.007, 0.002)
H15: at (-0.286, 0.919, 4.374); force (0.004, 0.002, -0.008)
H16: at (-1.336, -1.387, 0.699); force (-0.010, -0.014, 0.005)
H17: at (2.054, -0.994, -0.589); force (0.002, 0.000, 0.002)
H18: at (1.756, -1.424, -2.275); force (-0.001, 0.004, 0.013)
H19: at (1.355, 0.192, -1.699); force (0.005, -0.019, 0.008)
H20: at (0.722, -3.124, -0.025); force (0.007, -0.004, 0.007)
H21: at (0.429, -3.379, -1.749); force (-0.001, -0.006, 0.005)
H22: at (-0.930, -3.299, -0.620); force (0.003, -0.001, -0.001)
H23: at (-1.051, -0.027, -2.439); force (-0.003, 0.012, -0.002)
H24: at (-1.991, -1.457, -2.005); force (-0.022, -0.011, 0.003)
H25: at (-0.640, -1.599, -3.137); force (-0.011, 0.007, 0.005)
H26: at (1.564, 1.372, 0.546); force (-0.006, -0.006, -0.010)
H27: at (-0.709, 2.147, -1.385); force (-0.004, 0.005, 0.015)
H28: at (1.025, 2.706, -1.458); force (-0.010, -0.005, 0.010)
H29: at (0.782, 3.692, 0.850); force (0.038, -0.038, -0.036)
H30: at (-0.871, 3.124, 0.858); force (-3.664, 0.604, 1.306)